# Calculated geometry and vibrations (isolated molecules, Å, at the energy minimum)

## c1noc2c1CCCC2, C7H9NO

Frequencies (harmonic, cm-1): 114, 211, 283, 313, 362, 437, 485, 631, 649, 674, 706, 834, 862, 895, 899, 928, 949, 959, 977, 1082, 1107, 1162, 1168, 1193, 1211, 1262, 1270, 1291, 1330, 1372, 1381, 1390, 1435, 1485, 1493, 1494, 1507, 1524, 1686, 3030, 3034, 3039, 3042, 3081, 3093, 3094, 3100, 3243
Zero-point energy: 95.4 kcal/mol
Entropy at 298.15 K (vibrations below 60 cm^-1 counted as 60): 345.5 J/(mol K)
Rotational constants (GHz): 3.414, 1.521, 1.100

18
c1noc2c1CCCC2 C7H9NO
C -1.114 2.231 -0.306
N -0.865 2.522 -1.557
O -0.114 1.449 -2.047
C 0.051 0.560 -1.055
C -0.555 0.983 0.079
C -0.550 0.195 1.349
C -0.123 -1.244 1.040
C 1.105 -1.291 0.128
C 0.808 -0.700 -1.256
H -1.691 2.931 0.277
H -1.535 0.204 1.816
H 0.144 0.641 2.067
H 0.084 -1.775 1.968
H -0.950 -1.763 0.549
H 1.454 -2.317 0.018
H 1.914 -0.722 0.591
H 0.211 -1.397 -1.849
H 1.726 -0.510 -1.811

## C=Cc1cccc(C(N)=O)c1-c1ccccc1, C15H13NO

Frequencies (harmonic, cm-1): 37, 54, 64, 80, 96, 145, 162, 203, 251, 287, 306, 312, 359, 381, 407, 412, 471, 502, 557, 558, 576, 598, 620, 629, 687, 700, 716, 759, 770, 783, 790, 840, 867, 898, 934, 942, 946, 994, 1000, 1010, 1013, 1020, 1026, 1048, 1058, 1098, 1104, 1126, 1173, 1176, 1200, 1201, 1273, 1296, 1298, 1314, 1331, 1355, 1387, 1446, 1475, 1479, 1500, 1535, 1613, 1626, 1630, 1633, 1650, 1676, 1746, 3149, 3170, 3177, 3179, 3186, 3190, 3198, 3200, 3209, 3212, 3242, 3588, 3721
Zero-point energy: 151.0 kcal/mol
Entropy at 298.15 K (vibrations below 60 cm^-1 counted as 60): 506.1 J/(mol K)
Rotational constants (GHz): 0.591, 0.487, 0.295

30
C=Cc1cccc(C(N)=O)c1-c1ccccc1 C15H13NO
C -0.099 -1.140 3.559
C -0.025 -1.164 2.225
C -1.024 -0.564 1.323
C -2.371 -0.540 1.691
C -3.337 -0.026 0.839
C -2.966 0.471 -0.401
C -1.626 0.476 -0.785
C -1.353 1.084 -2.134
N -0.317 1.961 -2.214
O -2.091 0.865 -3.078
C -0.644 -0.052 0.067
C 0.781 -0.106 -0.351
C 1.158 -0.841 -1.478
C 2.486 -0.874 -1.886
C 3.454 -0.169 -1.176
C 3.088 0.563 -0.052
C 1.760 0.590 0.362
H 0.657 -1.619 4.164
H -0.903 -0.634 4.076
H 0.824 -1.646 1.756
H -2.661 -0.970 2.640
H -4.376 -0.029 1.134
H -3.700 0.857 -1.093
H 0.394 1.980 -1.506
H -0.075 2.281 -3.135
H 0.403 -1.380 -2.035
H 2.765 -1.448 -2.758
H 4.485 -0.192 -1.497
H 3.835 1.111 0.505
H 1.476 1.155 1.240

## FC(F)(F)c1ccc([C@H](Br)C[C@H]2CO2)cc1, C11H10BrF3O

Frequencies (harmonic, cm-1): 5, 26, 39, 56, 80, 114, 130, 137, 205, 232, 263, 280, 368, 396, 408, 412, 446, 497, 536, 584, 606, 617, 644, 704, 757, 773, 794, 819, 855, 862, 887, 946, 955, 978, 993, 1037, 1063, 1092, 1103, 1115, 1135, 1165, 1176, 1180, 1203, 1206, 1210, 1232, 1242, 1292, 1322, 1336, 1341, 1359, 1384, 1452, 1454, 1477, 1534, 1558, 1630, 1668, 3054, 3107, 3114, 3126, 3140, 3186, 3187, 3208, 3211, 3216
Zero-point energy: 120.0 kcal/mol
Entropy at 298.15 K (vibrations below 60 cm^-1 counted as 60): 525.5 J/(mol K)
Rotational constants (GHz): 0.586, 0.199, 0.163

26
FC(F)(F)c1ccc([C@H](Br)C[C@H]2CO2)cc1 C11H10BrF3O
F -2.462 0.904 3.765
C -1.151 1.174 3.722
F -1.002 2.430 4.169
F -0.550 0.372 4.606
C -0.596 1.009 2.339
C 0.682 0.504 2.153
C 1.193 0.389 0.864
C 0.434 0.776 -0.236
C 0.980 0.567 -1.617
Br 1.061 2.271 -2.586
C 0.176 -0.426 -2.447
C 0.149 -1.768 -1.772
C 0.357 -3.003 -2.523
O 1.409 -2.448 -1.727
C -0.848 1.290 -0.034
C -1.363 1.408 1.246
H 1.273 0.197 3.003
H 2.185 -0.015 0.713
H 2.015 0.241 -1.561
H 0.635 -0.521 -3.430
H -0.842 -0.058 -2.582
H -0.405 -1.827 -0.841
H -0.053 -3.932 -2.150
H 0.519 -2.946 -3.592
H -1.438 1.611 -0.882
H -2.358 1.801 1.400